## Bonds broken and formed (computed, isolated molecules, 298.15 K, bond dissociation enthalpies in kJ/mol, from a machine-learned potential, ±2 kJ/mol)

COP(C)(=O)OCF + Br → COP(C)(=O)OCBr + F; broken C-F in COP(C)(=O)OCF 489.8, Br-H in Br 364.7; formed C-Br in COP(C)(=O)OCBr 290.5, F-H in F 570.3; ΔH 854.5 - 860.8 = -6.3 kJ/mol

COP(C)(=O)OCSC + OO → CSCOP(C)(=O)O + COO; broken P-O in COP(C)(=O)OCSC 463.0, O-O in OO 209.5; formed P-O in CSCOP(C)(=O)O 512.7, O-O in COO 184.3; ΔH 672.5 - 697.0 = -24.5 kJ/mol